## Heats of reaction (calculated, gas phase, 298.15 K, from a machine-learned potential, ±2 kJ/mol)

| reaction | type | reaction enthalpy (kJ/mol) | ΔG (kJ/mol) | log10 K |
| --- | --- | --- | --- | --- |
| O=C(Cl)C(=O)CCl + methanol (CO) → COC(O)(CCl)C(=O)Cl | addition of methanol to the carbonyl group | -61 | -6 | 1.0 |
| O=C(O)CC(=O)C(=O)O + methanol (CO) → COC(O)(CC(=O)O)C(=O)O | addition of methanol to the carbonyl group | -67 | -8 | 1.4 |
| O=C(S)C(=O)S + methane (C) → CC(=O)S + O=CS | exchange of groups with methane | 18 | 3 | -0.6 |
| O=C(S)C(=O)[N+](=O)[O-] + methane (C) → CC(=O)S + O=C[N+](=O)[O-] | exchange of groups with methane | -15 | -27 | 4.7 |